## Conformers (computed, isolated molecules, atoms numbered as in the SMILES, hydrogens last, machine-learned potential, ±0.1 kcal/mol)

### Cc1ccc(/C=C\N=[N+]=[N-])cc1

conformer  shape                              ΔE (kcal/mol)
1          C4-C5-C6-C7 1°; C6-C7-N8-N9 -179°  0.00
2          C4-C5-C6-C7 1°; C6-C7-N8-N9 179°   0.03

### C=C(C)[C@@H](O)CC(=O)CN

conformer  shape                                                                                                                         ΔE (kcal/mol)
1          C1-C2-C4-O5 -8°; C2-C4-O5-H17 -175°; C2-C4-C6-C7 177°; C4-C6-C7-O8 9°; C6-C7-C9-N10 -176°; hydrogen bond O5-H···O8 2.06 Å     0.00
2          C1-C2-C4-O5 -12°; C2-C4-O5-H17 86°; C2-C4-C6-C7 -62°; C4-C6-C7-O8 -59°; C6-C7-C9-N10 -179°; hydrogen bond O5-H···O8 1.98 Å    0.36
3          C1-C2-C4-O5 135°; C2-C4-O5-H17 -173°; C2-C4-C6-C7 -179°; C4-C6-C7-O8 -2°; C6-C7-C9-N10 164°; hydrogen bond O5-H···O8 2.12 Å   0.78
4          C1-C2-C4-O5 131°; C2-C4-O5-H17 -172°; C2-C4-C6-C7 174°; C4-C6-C7-O8 -98°; C6-C7-C9-N10 -96°; hydrogen bond O5-H···N10 1.92 Å  1.45
5          C1-C2-C4-O5 130°; C2-C4-O5-H17 -62°; C2-C4-C6-C7 64°; C4-C6-C7-O8 64°; C6-C7-C9-N10 179°                                      1.68

### COC(=O)c1nc(C(N)=O)co1

conformer  shape                                                                ΔE (kcal/mol)
1          C1-O2-C3-O4 0°; O2-C3-C5-N6 0°; N6-C7-C8-N9 0°; C7-C8-N9-H16 -180°   0.00
2          C1-O2-C3-O4 0°; O2-C3-C5-N6 180°; N6-C7-C8-N9 0°; C7-C8-N9-H16 1°    0.34
3          C1-O2-C3-O4 0°; O2-C3-C5-N6 2°; N6-C7-C8-N9 158°; C7-C8-N9-H16 -28°  6.86

18
COC(=O)c1nc(C(N)=O)co1 conformer 1, 0.00 kcal/mol
C 3.5819 0.6367 -0.6984
O 2.1648 0.4885 -0.5295
C 1.8231 -0.4166 0.3824
O 2.5843 -1.0802 1.0341
C 0.3482 -0.5140 0.5051
N -0.5670 0.1415 -0.1311
C -1.7540 -0.3548 0.3817
C -3.0883 0.1123 -0.0593
N -3.0366 1.0739 -1.0064
O -4.1126 -0.3481 0.4092
C -1.4701 -1.2971 1.3134
O -0.1231 -1.4080 1.4015
H 4.0426 0.9289 0.2410
H 3.7014 1.4115 -1.4454
H 4.0173 -0.2992 -1.0374
H -3.8945 1.4493 -1.3633
H -2.1494 1.3992 -1.3440
H -2.0680 -1.9238 1.9463

18
COC(=O)c1nc(C(N)=O)co1 conformer 2, 0.34 kcal/mol
C -0.6058 1.9718 -3.3656
O -0.7254 0.9657 -2.3493
C 0.0768 1.1577 -1.3021
O 0.8524 2.0639 -1.1712
C -0.1046 0.0920 -0.2852
N 0.5242 -0.0098 0.8391
C 0.0027 -1.1549 1.4152
C 0.4321 -1.6738 2.7340
N 1.3924 -0.9297 3.3231
O -0.0568 -2.6820 3.2093
C -0.9284 -1.6829 0.5841
O -1.0072 -0.8914 -0.5131
H -1.3120 1.6874 -4.1355
H -0.8508 2.9470 -2.9543
H 0.4079 1.9907 -3.7554
H 1.7352 -0.1007 2.8727
H 1.7311 -1.2051 4.2252
H -1.5638 -2.5460 0.6288

18
COC(=O)c1nc(C(N)=O)co1 conformer 3, 6.86 kcal/mol
C 3.6992 -0.9315 -1.0592
O 2.4072 -0.3762 -0.7753
C 1.6584 -1.1308 0.0190
O 1.9766 -2.1893 0.4926
C 0.3381 -0.4975 0.2639
N -0.1365 0.6044 -0.2133
C -1.4043 0.6885 0.3355
C -2.3064 1.8412 0.0765
N -3.6333 1.5687 0.2883
O -1.8940 2.9349 -0.2328
C -1.6064 -0.3926 1.1331
O -0.4957 -1.1641 1.0981
H 4.1951 -0.1976 -1.6820
H 3.5912 -1.8767 -1.5840
H 4.2484 -1.0932 -0.1359
H -3.9620 0.6273 0.1753
H -4.2690 2.3034 0.0293
H -2.4065 -0.7188 1.7709